Calculated reaction enthalpies from bond strengths (isolated molecules, 298.15 K, bond dissociation enthalpies in kJ/mol, ±3 kJ/mol)

COC(=O)c1nc2ccc(CO)cc2[nH]1 + chloromethane (CCl) -> methanol (CO) + COC(=O)c1nc2ccc(CCl)cc2[nH]1; broken O-C in COC(=O)c1nc2ccc(CO)cc2[nH]1 337.5, C-Cl in chloromethane (CCl) 349.7; formed O-C in methanol (CO) 384.1, C-Cl in COC(=O)c1nc2ccc(CCl)cc2[nH]1 296.2; ΔH 687.2 - 680.3 = 6.9 kJ/mol

COC(=O)c1nc2ccc(N(C)C)cc2[nH]1 + chlorine (ClCl) -> COC(=O)c1nc2ccc(N(C)CCl)cc2[nH]1 + hydrogen chloride (Cl); broken C-H in COC(=O)c1nc2ccc(N(C)C)cc2[nH]1 376.6, Cl-Cl in chlorine (ClCl) 242.0; formed C-Cl in COC(=O)c1nc2ccc(N(C)CCl)cc2[nH]1 326.9, H-Cl in hydrogen chloride (Cl) 431.1; ΔH 618.6 - 758.0 = -139.4 kJ/mol